Enthalpies of isomers (computed, isolated molecules, 298.15 K):

C10H11F3N6O2S (±0.3 kcal/mol)

isomer                                               enthalpy above the lowest of these (kcal/mol)
CO[C@@]1(N(C)c2ncn[nH]2)c2[nH]cnc2S[C@@H]1OC(F)(F)F  0.0
CO[C@@]1(N(C)c2ncn[nH]2)c2[nH]cnc2S[C@H]1OC(F)(F)F   1.7

C11H14F4P2 (±0.3 kcal/mol)

isomer                                  enthalpy above the lowest of these (kcal/mol)
CP(C)c1ccccc1[P@@](C)[C@H](F)C(F)(F)F   0.0
CP(C)c1ccccc1[P@@](C)[C@@H](F)C(F)(F)F  2.3

C9H11NO3 (±0.2 kcal/mol)

isomer                        enthalpy above the lowest of these (kcal/mol)
C=C[C@@H](CC(=O)O)O/C=C\CC#N  0.0
C=C[C@@H](CC(=O)O)O/C=C/CC#N  1.5

C12H20N2OS (±0.3 kcal/mol)

isomer                              enthalpy above the lowest of these (kcal/mol)
O=C(NC1CCCC1)[C@@]12CCC[C@@H]1SCN2  0.0
O=C(NC1CCCC1)[C@@]12CCC[C@H]1SCN2   13.3

C15H22N4O3S (±0.3 kcal/mol)

isomer                                                   enthalpy above the lowest of these (kcal/mol)
CN(C)c1cc(C=O)ccc1S(=O)(=O)[C@@H]1NC[C@H]2NCC[C@H]2N1    0.0
CN(C)c1cc(C=O)ccc1S(=O)(=O)[C@@H]1NC[C@@H]2NCC[C@@H]2N1  0.2
CN(C)c1cc(C=O)ccc1S(=O)(=O)[C@@H]1NC[C@@H]2NCC[C@H]2N1   1.4
CN(C)c1cc(C=O)ccc1S(=O)(=O)[C@@H]1NC[C@H]2NCC[C@@H]2N1   2.1

C4H6F4N2O (±0.5 kcal/mol)

isomer                     enthalpy above the lowest of these (kcal/mol)
O=C(NCF)NCC(F)(F)F         0.0
N[C@@H](F)C(=O)NCC(F)(F)F  4.1
N[C@@H](C(=O)NCF)C(F)(F)F  8.0

C6H9ClO (±0.18 kcal/mol)

isomer                enthalpy above the lowest of these (kcal/mol)
C=CC/C=C/[C@@H](O)Cl  0.0
C=CC/C=C\[C@@H](O)Cl  1.4

C10H10FNS (±0.6 kcal/mol)

isomer                      enthalpy above the lowest of these (kcal/mol)
CSC[C@@H](F)c1ccc(C#N)cc1   0.0
N#CCCSCc1ccc(F)cc1          0.4
CS/C=C/C=N/c1ccc(F)cc1      18.1
C=C[C@@H](S/C=C/F)c1ccncc1  32.1